Bonds broken and formed (calculated, gas phase, 298.15 K, bond dissociation enthalpies in kJ/mol, ±2 kJ/mol)

CC(=O)C=C(O)OC(C)=O + chlorine (ClCl) -> acetyl chloride (CC(=O)Cl) + CC(=O)OC(O)=CCl; broken C-C in CC(=O)C=C(O)OC(C)=O 464, Cl-Cl in chlorine (ClCl) 242; formed C-Cl in acetyl chloride (CC(=O)Cl) 352, C-Cl in CC(=O)OC(O)=CCl 401; ΔH 706 - 753 = -47 kJ/mol

C#CCNC(=O)C(N)C1CC1 + hydrogen chloride (Cl) -> chlorocyclopropane (ClC1CC1) + C#CCNC(=O)CN; broken C-C in C#CCNC(=O)C(N)C1CC1 355, Cl-H in hydrogen chloride (Cl) 431; formed C-Cl in chlorocyclopropane (ClC1CC1) 384, C-H in C#CCNC(=O)CN 355; ΔH 786 - 739 = 47 kJ/mol